# Bonds broken and formed, calculated (gas phase, 298.15 K, bond dissociation enthalpies in kJ/mol, machine-learned potential, ±2 kJ/mol)

CC(=O)NC1COC1=O + chlorine (ClCl) -> hydrogen chloride (Cl) + O=C(CCl)NC1COC1=O; broken H-C in CC(=O)NC1COC1=O 412, Cl-Cl in chlorine (ClCl) 242; formed H-Cl in hydrogen chloride (Cl) 431, C-Cl in O=C(CCl)NC1COC1=O 332; ΔH 654 - 763 = -109 kJ/mol